# Electron affinities of radicals, computed (isolated molecules, 298.15 K, ±0.6 kcal/mol)

radical,anion,electron affinity (kcal/mol)
[CH2]C(=O)OC1CCC(=O)C(S(C)(=O)=O)C1,[CH2-]C(=O)OC1CCC(=O)C(S(C)(=O)=O)C1,52.3
CC(=O)OC1C[CH]C(=O)C(S(C)(=O)=O)C1,CC(=O)OC1C[CH-]C(=O)C(S(C)(=O)=O)C1,57.7
[CH2]S(=O)(=O)C1CC(OC(C)=O)CCC1=O,[CH2-]S(=O)(=O)C1CC(OC(C)=O)CCC1=O,61.3
CC(=O)OC1CCC(=O)[C](S(C)(=O)=O)C1,CC(=O)OC1CCC(=O)[C-](S(C)(=O)=O)C1,70.5